Conformers of C=CN[C@H](C=C)[S@@](C)=O, calculated (gas phase, atoms numbered as in the SMILES, hydrogens last, ±0.1 kcal/mol)

conformer,shape,energy above the lowest (kcal/mol)
1,C1-C2-N3-C4 -4°; C2-N3-C4-C5 -78°; N3-C4-C5-C6 -4°; N3-C4-S7-C8 -71°; hydrogen bond N3-H···O9 2.22 Å,0.00
2,C1-C2-N3-C4 15°; C2-N3-C4-C5 -79°; N3-C4-C5-C6 143°; N3-C4-S7-C8 -154°; hydrogen bond N3-H···O9 2.15 Å,0.06
3,C1-C2-N3-C4 -145°; C2-N3-C4-C5 -64°; N3-C4-C5-C6 133°; N3-C4-S7-C8 -161°; hydrogen bond N3-H···O9 2.28 Å,1.01
4,C1-C2-N3-C4 7°; C2-N3-C4-C5 -163°; N3-C4-C5-C6 12°; N3-C4-S7-C8 67°,1.07
5,C1-C2-N3-C4 -152°; C2-N3-C4-C5 -172°; N3-C4-C5-C6 11°; N3-C4-S7-C8 63°,1.16